Relaxed molecules: calculated positions (bohr); atoms in the order of the SMILES, hydrogens last

## N#Cc1ccc([C@H]2CC[C@@H](CF)C2)cc1

Bonds of each atom but hydrogen, with their lengths:
N1: C2 2.190
C2: N1 2.190, C3 2.710
C3: C2 2.710, C4 2.641, C15 2.633
C4: C3 2.641, C5 2.616, H16 2.042
C5: C4 2.616, C6 2.641, H17 2.045
C6: C5 2.641, C7 2.840, C14 2.636
C7: C6 2.840, C8 2.896, C13 2.896, H18 2.067
C8: C7 2.896, C9 2.895, H19 2.056, H20 2.065
C9: C8 2.895, C10 2.931, H21 2.062, H22 2.057
C10: C9 2.931, C11 2.848, C13 2.904, H23 2.061
C11: C10 2.848, F12 2.623, H24 2.061, H25 2.065
F12: C11 2.623
C13: C7 2.896, C10 2.904, H26 2.067, H27 2.055
C14: C6 2.636, C15 2.623, H28 2.045
C15: C3 2.633, C14 2.623, H29 2.041

Angles: N1–C2–C3 180°, C2–C3–C4 120°, C2–C3–C15 120°, C4–C3–C15 120°, C3–C4–C5 120°, C4–C5–C6 121°, C5–C6–C7 121°, C5–C6–C14 118°, C7–C6–C14 121°, C6–C7–C8 115°, C6–C7–C13 115°, C8–C7–C13 102°, C7–C8–C9 104°, C8–C9–C10 106°, C9–C10–C11 111°, C9–C10–C13 106°, C11–C10–C13 113°, C10–C11–F12 110°, C7–C13–C10 105°, C6–C14–C15 121°, C3–C15–C14 120°

C10 [C@@H]: H23, C11, C13 clockwise seen from C9

N1: at (-5.210, -1.268, 10.846)
C2: at (-4.463, -1.005, 8.804)
C3: at (-3.534, -0.673, 6.280)
C4: at (-0.939, -0.441, 5.848)
C5: at (-0.055, -0.112, 3.408)
C6: at (-1.715, -0.007, 1.356)
C7: at (-0.754, 0.370, -1.290)
C8: at (0.741, 2.814, -1.712)
C9: at (1.971, 2.424, -4.304)
C10: at (2.327, -0.472, -4.582)
C11: at (5.083, -1.138, -4.851)
F12: at (5.385, -3.741, -4.959)
C13: at (1.119, -1.637, -2.212)
C14: at (-4.298, -0.246, 1.823)
C15: at (-5.217, -0.578, 4.257)
H16: at (0.356, -0.521, 7.425)
H17: at (1.959, 0.062, 3.100)
H18: at (-2.378, 0.380, -2.569)
H19: at (-0.432, 4.500, -1.614)
H20: at (2.186, 2.976, -0.246)
H21: at (3.758, 3.440, -4.466)
H22: at (0.742, 3.135, -5.793)
H23: at (1.342, -1.143, -6.263)
H24: at (5.890, -0.346, -6.574)
H25: at (6.159, -0.459, -3.225)
H26: at (2.567, -1.932, -0.767)
H27: at (0.239, -3.459, -2.573)
H28: at (-5.608, -0.168, 0.255)
H29: at (-7.221, -0.761, 4.597)

## N#CC=C=CB(O)O

Bonds of each atom but hydrogen, with their lengths:
N1: C2 2.189
C2: N1 2.189, C3 2.702
C3: C2 2.702, C4 2.482, H9 2.042
C4: C3 2.482, C5 2.466
C5: C4 2.466, B6 2.952, H10 2.050
B6: C5 2.952, O7 2.574, O8 2.571
O7: B6 2.574, H11 1.811
O8: B6 2.571, H12 1.809

Angles: N1–C2–C3 178°, C2–C3–C4 122°, C3–C4–C5 178°, C4–C5–B6 122°, C5–B6–O7 116°, C5–B6–O8 118°, O7–B6–O8 126°

N1: at (1.820, -5.065, 5.274)
C2: at (2.027, -3.088, 4.358)
C3: at (2.304, -0.622, 3.290)
C4: at (1.810, -0.176, 0.899)
C5: at (1.257, 0.295, -1.458)
B6: at (-1.457, 1.092, -2.301)
O7: at (-1.806, 1.445, -4.827)
O8: at (-3.258, 1.377, -0.489)
H9: at (2.941, 0.876, 4.523)
H10: at (2.742, 0.099, -2.857)
H11: at (-3.478, 1.929, -5.326)
H12: at (-4.904, 1.836, -1.084)

## O=C(O)/C=C\[C@H](O)F

Bonds of each atom but hydrogen, with their lengths:
O1: C2 2.288
C2: O1 2.288, O3 2.533, C4 2.788
O3: C2 2.533, H9 1.826
C4: C2 2.788, C5 2.527, H10 2.040
C5: C4 2.527, C6 2.864, H11 2.045
C6: C5 2.864, O7 2.572, F8 2.634, H12 2.056
O7: C6 2.572, H13 1.839
F8: C6 2.634

Angles: O1–C2–O3 122°, O1–C2–C4 127°, O3–C2–C4 111°, C2–C4–C5 126°, C4–C5–C6 129°, C5–C6–O7 116°, C5–C6–F8 106°, O7–C6–F8 111°

C6 [C@H]: H12, O7, F8 anticlockwise seen from C5
C4=C5 Z: C2 and C6 on the same side

O1: at (3.192, 0.985, -0.514)
C2: at (1.344, 2.332, -0.576)
O3: at (1.435, 4.689, -1.499)
C4: at (-1.215, 1.711, 0.339)
C5: at (-2.101, -0.618, 0.762)
C6: at (-0.792, -3.130, 0.341)
O7: at (1.503, -3.406, 1.469)
F8: at (-0.592, -3.441, -2.267)
H9: at (3.151, 4.966, -2.057)
H10: at (-2.440, 3.316, 0.627)
H11: at (-4.034, -0.763, 1.415)
H12: at (-1.989, -4.661, 1.012)
H13: at (2.540, -1.979, 0.950)

## C=C/C=C/C=C/C=C\[N+](=O)[O-]

Bonds of each atom but hydrogen, with their lengths:
C1: C2 2.532, H12 2.045, H13 2.040
C2: C1 2.532, C3 2.732, H14 2.048
C3: C2 2.732, C4 2.550, H15 2.050
C4: C3 2.550, C5 2.720, H16 2.050
C5: C4 2.720, C6 2.557, H17 2.050
C6: C5 2.557, C7 2.722, H18 2.039
C7: C6 2.722, C8 2.538, H19 2.049
C8: C7 2.538, N9 2.730, H20 2.034
N9: C8 2.730, O10 2.318, O11 2.315
O10: N9 2.318
O11: N9 2.315

Angles: C1–C2–C3 123°, C2–C3–C4 124°, C3–C4–C5 123°, C4–C5–C6 124°, C5–C6–C7 120°, C6–C7–C8 131°, C7–C8–N9 125°, C8–N9–O10 116°, C8–N9–O11 120°, O10–N9–O11 124°

C3=C4 E: C2 and C5 on opposite sides
C5=C6 E: C4 and C7 on opposite sides
C7=C8 Z: C6 and N9 on the same side

C1: at (1.919, 6.466, 6.074)
C2: at (1.969, 4.137, 5.082)
C3: at (0.736, 3.479, 2.734)
C4: at (0.776, 1.138, 1.723)
C5: at (-0.475, 0.506, -0.608)
C6: at (-0.454, -1.834, -1.638)
C7: at (-1.779, -2.321, -3.965)
C8: at (-2.044, -4.461, -5.304)
N9: at (-0.972, -6.883, -4.641)
O10: at (-1.499, -8.635, -6.065)
O11: at (0.369, -7.077, -2.764)
H12: at (0.931, 7.989, 5.133)
H13: at (2.857, 6.895, 7.834)
H14: at (2.970, 2.638, 6.055)
H15: at (-0.274, 4.972, 1.757)
H16: at (1.783, -0.363, 2.690)
H17: at (-1.490, 2.011, -1.561)
H18: at (0.543, -3.360, -0.724)
H19: at (-2.742, -0.708, -4.784)
H20: at (-3.118, -4.582, -7.027)

## COC(=O)COCOCNC(C)=O

Bonds of each atom but hydrogen, with their lengths:
C1: O2 2.709, H14 2.047, H15 2.053, H16 2.054
O2: C1 2.709, C3 2.524
C3: O2 2.524, O4 2.277, C5 2.867
O4: C3 2.277
C5: C3 2.867, O6 2.642, H17 2.062, H18 2.065
O6: C5 2.642, C7 2.665
C7: O6 2.665, O8 2.639, H19 2.063, H20 2.058
O8: C7 2.639, C9 2.697
C9: O8 2.697, N10 2.701, H21 2.058, H22 2.050
N10: C9 2.701, C11 2.588, H23 1.909
C11: N10 2.588, C12 2.846, O13 2.303
C12: C11 2.846, H24 2.058, H25 2.060, H26 2.049
O13: C11 2.303

Angles: C1–O2–C3 115°, O2–C3–O4 124°, O2–C3–C5 110°, O4–C3–C5 127°, C3–C5–O6 114°, C5–O6–C7 113°, O6–C7–O8 113°, C7–O8–C9 114°, O8–C9–N10 114°, C9–N10–C11 121°, N10–C11–C12 114°, N10–C11–O13 123°, C12–C11–O13 123°

C1: at (3.170, -6.739, -0.026)
O2: at (0.639, -5.862, 0.379)
C3: at (0.235, -3.461, -0.286)
O4: at (1.842, -2.102, -1.154)
C5: at (-2.531, -2.810, 0.092)
O6: at (-3.045, -0.223, -0.068)
C7: at (-3.015, 0.993, 2.303)
O8: at (-0.645, 0.926, 3.462)
C9: at (0.969, 2.985, 2.808)
N10: at (1.357, 3.257, 0.149)
C11: at (-0.082, 4.896, -1.245)
C12: at (0.186, 4.561, -4.058)
O13: at (-1.424, 6.508, -0.295)
H14: at (3.178, -8.693, 0.583)
H15: at (3.663, -6.592, -2.013)
H16: at (4.490, -5.625, 1.085)
H17: at (-3.569, -3.761, -1.415)
H18: at (-3.146, -3.615, 1.891)
H19: at (-4.303, 0.016, 3.585)
H20: at (-3.635, 2.922, 1.944)
H21: at (0.181, 4.754, 3.503)
H22: at (2.740, 2.562, 3.749)
H23: at (1.977, 1.692, -0.752)
H24: at (2.127, 4.929, -4.636)
H25: at (-0.279, 2.622, -4.574)
H26: at (-1.078, 5.861, -5.012)

## C/N=C(\CC(N)=O)S(C)(=O)=O

Bonds of each atom but hydrogen, with their lengths:
C1: N2 2.751, H12 2.057, H13 2.055, H14 2.056
N2: C1 2.751, C3 2.384
C3: N2 2.384, C4 2.854, S8 3.384
C4: C3 2.854, C5 2.888, H15 2.052, H16 2.060
C5: C4 2.888, N6 2.550, O7 2.298
N6: C5 2.550, H17 1.907, H18 1.898
O7: C5 2.298
S8: C3 3.384, C9 3.321, O10 2.709, O11 2.727
C9: S8 3.321, H19 2.056, H20 2.049, H21 2.051
O10: S8 2.709
O11: S8 2.727

Angles: C1–N2–C3 120°, N2–C3–C4 131°, N2–C3–S8 117°, C4–C3–S8 113°, C3–C4–C5 112°, C4–C5–N6 115°, C4–C5–O7 121°, N6–C5–O7 124°, C3–S8–C9 105°, C3–S8–O10 108°, C3–S8–O11 106°, C9–S8–O10 109°, C9–S8–O11 109°, O10–S8–O11 119°

N2=C3 E: C1 and S8 on opposite sides

C1: at (-3.094, -3.198, -1.301)
N2: at (-2.138, -0.629, -1.530)
C3: at (0.127, -0.153, -0.960)
C4: at (2.204, -1.868, -0.018)
C5: at (1.763, -2.658, 2.725)
N6: at (2.053, -0.784, 4.430)
O7: at (1.195, -4.817, 3.271)
S8: at (1.114, 3.071, -1.244)
C9: at (-1.646, 4.766, -1.978)
O10: at (2.850, 3.232, -3.318)
O11: at (1.968, 3.820, 1.235)
H12: at (-1.689, -4.591, -0.737)
H13: at (-4.598, -3.180, 0.099)
H14: at (-3.933, -3.720, -3.104)
H15: at (2.264, -3.580, -1.147)
H16: at (4.015, -0.901, -0.190)
H17: at (2.317, 1.019, 3.869)
H18: at (1.661, -1.170, 6.246)
H19: at (-1.029, 6.723, -2.103)
H20: at (-2.387, 4.103, -3.770)
H21: at (-3.014, 4.515, -0.471)